Calculated geometry (isolated molecules, Å, at the energy minimum):

20
C7H10O3
H 0.559 -1.793 1.780
C 0.540 0.543 -2.025
C 2.291 -0.647 -0.461
C 1.269 -0.434 0.304
H -2.884 -0.673 1.543
C -1.906 -0.825 1.987
H -1.157 0.658 -0.302
H -1.842 -1.836 2.393
C 1.453 0.555 -0.813
O -0.951 -0.640 0.958
C 0.380 -0.774 1.428
H 3.165 -1.219 -0.708
C -0.589 1.550 -1.919
O -0.761 2.437 -2.710
H -1.753 -0.102 2.792
H 1.090 0.789 -2.931
H 0.550 -0.083 2.263
O -1.413 1.408 -0.866
H 1.847 1.541 -0.574
H 0.113 -0.456 -2.140

Structure: COCC1=C[C@H]1CC(=O)O

26
C11H13NO
H -2.471 -3.785 -1.422
H 0.604 -2.839 -3.022
C 1.744 0.560 -0.064
H -0.606 2.594 -0.163
H -1.333 3.382 3.212
C 0.360 -2.316 -2.105
H 2.014 -0.970 -2.268
C 1.844 0.965 1.382
H 2.608 0.715 -0.708
H -0.480 -0.463 1.163
C -1.039 -2.028 -0.180
C -1.060 2.799 2.337
O -0.135 3.569 1.600
H -1.894 -2.328 0.413
N -1.522 -3.813 -1.757
C 0.266 2.925 0.415
C 1.156 -1.263 -1.675
C 0.877 -0.573 -0.496
C -0.236 -0.977 0.242
H -1.957 2.596 1.744
C 1.153 1.761 0.632
H 2.192 0.672 2.355
C -0.751 -2.712 -1.362
H 0.793 3.669 -0.183
H -0.627 1.849 2.658
H -1.499 -3.989 -2.748

Structure: COCC1=C[C@H]1c1ccc(N)cc1

14
C5H8O
C -2.115 -0.316 0.777
C 2.108 -0.851 -0.751
H 2.482 -0.987 0.269
H 0.752 1.289 -0.402
H 2.371 -1.721 -1.346
C 0.270 0.380 -0.017
H -2.507 -1.292 0.987
C -1.223 0.485 -0.129
O 0.706 -0.735 -0.768
H 2.584 0.036 -1.180
H -2.361 1.795 1.624
C -2.053 0.951 1.037
H 0.557 0.265 1.036
H -1.570 0.700 -1.137

Structure: COCC1C=C1

15
C6H7NO
C 0.640 -0.283 -0.666
C -1.104 -1.747 -1.151
C 0.133 0.974 2.729
H -0.560 -2.604 -0.744
C -0.058 2.023 0.349
N 0.035 0.673 3.845
H -2.167 -1.885 -0.983
C 0.290 1.310 1.378
H 1.244 -1.118 -0.287
H -0.690 2.787 -0.061
H 0.880 -0.156 -1.730
H -0.911 -1.687 -2.226
H 2.016 1.290 -0.036
O -0.728 -0.554 -0.501
C 0.982 0.979 0.085

Structure: COC[C@H]1C=C1C#N

22
C8H12O2
H -0.794 1.641 2.617
C -1.933 1.411 -0.642
H -2.925 1.262 -1.056
H 2.093 -0.920 0.302
C -0.668 1.289 1.596
C -1.998 1.421 0.860
H -0.843 -1.826 0.278
H 1.453 -2.344 -0.546
H 2.914 -0.157 -1.848
H -1.236 0.652 -0.998
H 0.426 -1.731 3.074
C 0.021 -1.299 0.680
O -3.034 1.532 1.473
C 1.218 -1.321 -0.225
C 0.174 -1.199 2.176
H 1.707 0.073 -3.133
O 0.933 -0.526 -1.364
H -1.548 2.378 -0.973
H 0.080 1.900 1.084
C -0.220 -0.119 1.580
H 2.185 -1.568 -2.644
C 1.994 -0.550 -2.291

Structure: COC[C@H]1C=C1CC(C)=O

17
C6H9FO
H -2.224 1.835 -0.912
H 0.083 -2.648 1.805
O -0.308 1.504 -0.195
C 1.536 -1.641 -1.246
H -1.486 -0.111 0.332
C 0.521 -0.345 1.033
H 0.939 -1.161 -2.022
H -1.047 0.987 1.657
H -1.022 3.118 -1.179
H 2.541 -1.219 -1.269
C 0.394 -1.839 1.173
C -0.678 0.509 0.740
C 0.925 -1.422 0.070
H -1.724 2.878 0.436
F 1.624 -2.990 -1.536
H 1.305 0.170 1.584
C -1.379 2.375 -0.472

Structure: COC[C@H]1C=C1CF